Conformers of COCCN(C=O)Cc1ccc(C)cc1 (calculated, gas phase, atoms numbered as in the SMILES, hydrogens last, from a machine-learned potential, ±0.004 eV)

conformer,shape,relative energy (eV)
1,C1-O2-C3-C4 179°; O2-C3-C4-N5 -65°; C3-C4-N5-C6 -87°; C4-N5-C6-O7 0°; C4-N5-C8-C9 63°,0.000
2,C1-O2-C3-C4 -178°; O2-C3-C4-N5 65°; C3-C4-N5-C6 86°; C4-N5-C6-O7 0°; C4-N5-C8-C9 -66°,0.001
3,C1-O2-C3-C4 176°; O2-C3-C4-N5 -67°; C3-C4-N5-C6 100°; C4-N5-C6-O7 178°; C4-N5-C8-C9 -74°,0.043
4,C1-O2-C3-C4 76°; O2-C3-C4-N5 65°; C3-C4-N5-C6 91°; C4-N5-C6-O7 1°; C4-N5-C8-C9 -61°,0.048
5,C1-O2-C3-C4 179°; O2-C3-C4-N5 -179°; C3-C4-N5-C6 -87°; C4-N5-C6-O7 174°; C4-N5-C8-C9 -72°,0.059